**Geometry and vibrations (computed, gas phase, Å, at the energy minimum)**

**NC(=O)C(=O)/C=C\[C@@H](O)c1ccco1, C9H9NO4**

Harmonic vibrations (cm^-1): 26, 43, 55, 84, 99, 151, 188, 211, 261, 307, 341, 367, 431, 450, 478, 528, 534, 565, 609, 639, 650, 660, 742, 748, 790, 834, 855, 882, 883, 898, 964, 1008, 1021, 1032, 1086, 1095, 1120, 1130, 1175, 1230, 1238, 1243, 1282, 1329, 1386, 1408, 1434, 1456, 1556, 1601, 1654, 1658, 1715, 1779, 2995, 3173, 3220, 3262, 3284, 3294, 3602, 3745, 3759
Zero-point energy: 109.0 kcal/mol
Entropy at 298.15 K (vibrations below 60 cm^-1 counted as 60): 479.5 J/(mol K)
Rotational constants (GHz): 2.206, 0.289, 0.268

23
NC(=O)C(=O)/C=C\[C@@H](O)c1ccco1
N 2.730 -3.222 -2.045
C 2.234 -3.023 -0.812
O 2.556 -3.628 0.191
C 1.172 -1.911 -0.772
O 0.841 -1.374 -1.819
C 0.635 -1.595 0.551
C -0.092 -0.499 0.820
C -0.485 0.567 -0.184
O -1.428 0.092 -1.121
C -1.104 1.740 0.493
C -2.281 2.386 0.331
C -2.284 3.445 1.299
C -1.110 3.352 1.966
O -0.371 2.310 1.488
H 3.411 -3.944 -2.191
H 2.366 -2.688 -2.813
H 0.893 -2.290 1.336
H -0.423 -0.347 1.840
H 0.426 0.895 -0.700
H -0.927 -0.486 -1.709
H -3.041 2.133 -0.385
H -3.056 4.173 1.472
H -0.664 3.914 2.765

**NC(=O)C(=O)/C=C\CO, C5H7NO3**

Harmonic vibrations (cm^-1): 46, 60, 136, 161, 204, 281, 325, 357, 392, 489, 525, 531, 570, 650, 659, 750, 848, 872, 919, 1018, 1049, 1084, 1091, 1129, 1220, 1261, 1381, 1390, 1440, 1457, 1506, 1600, 1658, 1718, 1778, 3019, 3119, 3165, 3220, 3603, 3746, 3772
Zero-point energy: 77.5 kcal/mol
Entropy at 298.15 K (vibrations below 60 cm^-1 counted as 60): 398.8 J/(mol K)
Rotational constants (GHz): 3.721, 0.951, 0.785

16
NC(=O)C(=O)/C=C\CO
N 2.515 1.679 0.421
C 1.309 1.467 0.975
O 0.903 1.966 2.006
C 0.442 0.495 0.157
O 0.889 0.041 -0.886
C -0.874 0.194 0.721
C -1.653 -0.816 0.298
C -1.334 -1.782 -0.815
O -1.330 -1.172 -2.090
H 2.746 1.221 -0.442
H 3.161 2.300 0.870
H -1.179 0.816 1.549
H -2.598 -0.955 0.811
H -2.095 -2.556 -0.850
H -0.372 -2.262 -0.610
H -0.530 -0.636 -2.115

**NC(=O)[C@@H](O)/C=C/C(=O)B(O)O, C5H8BNO5**

Harmonic vibrations (cm^-1): 28, 41, 51, 78, 122, 161, 199, 230, 255, 272, 298, 339, 368, 402, 468, 511, 525, 557, 594, 607, 645, 710, 722, 729, 784, 845, 931, 975, 1026, 1029, 1063, 1098, 1163, 1210, 1219, 1268, 1313, 1329, 1367, 1417, 1434, 1482, 1613, 1651, 1686, 1775, 3028, 3170, 3206, 3608, 3750, 3755, 3844, 3846
Zero-point energy: 92.6 kcal/mol
Entropy at 298.15 K (vibrations below 60 cm^-1 counted as 60): 475.0 J/(mol K)
Rotational constants (GHz): 1.708, 0.442, 0.379

20
NC(=O)[C@@H](O)/C=C/C(=O)B(O)O
N -0.042 2.497 -2.349
C 0.035 1.155 -2.286
O -0.661 0.387 -2.919
C 1.084 0.611 -1.313
O 1.859 1.681 -0.812
C 0.378 -0.183 -0.255
C 0.435 0.104 1.051
C -0.268 -0.675 2.080
O -0.199 -0.315 3.256
B -1.154 -2.002 1.833
O -1.741 -2.522 2.930
O -1.296 -2.572 0.612
H -0.712 2.910 -2.971
H 0.593 3.065 -1.820
H 1.698 -0.071 -1.908
H 2.559 1.323 -0.262
H -0.207 -1.018 -0.618
H 0.993 0.956 1.420
H -1.503 -1.977 3.691
H -1.852 -3.355 0.640